**Reaction enthalpies from bond strengths, computed (gas phase, 298.15 K, bond dissociation enthalpies in kJ/mol, machine-learned potential, ±2 kJ/mol)**

CCCN(C)C=CSC + Cl → CCCN(C)C=CCl + CS; broken C-S in CCCN(C)C=CSC 363.0, Cl-H in Cl 431.1; formed C-Cl in CCCN(C)C=CCl 398.0, S-H in CS 360.3; ΔH 794.1 - 758.3 = 35.8 kJ/mol